Tautomers, computed (gas phase, 298.15 K, ±1.5 kJ/mol):

tautomer A,tautomer B,ΔH (A to B) (kJ/mol),ΔG (A to B) (kJ/mol),B at equilibrium (%)
CCc1cc(S)n[nH]1,CCc1cc(S)[nH]n1,-1.6,-0.9,59
CCC1=NNC(=S)C1,CCc1cc(S)[nH]n1,-25.6,-27.4,>99
CCc1cc(=S)[nH][nH]1,CCc1cc(S)[nH]n1,-45.1,-47.7,>99
CCC1=NN=C(S)C1,CCc1cc(S)[nH]n1,-66.2,-66.7,>99
CCc1ccn[nH]1,CCc1cc[nH]n1,-1.8,-1.6,66